**Enthalpies of isomers, computed (isolated molecules, 298.15 K)**

C11H20N4O (±3 kJ/mol):

isomer,relative enthalpy (kJ/mol)
CNc1cnc(CCCNC(C)C)nc1O,0.0
CN(C)[C@]1(NN)CC[C@@H](C#N)C[C@H](C=O)C1,187.1
CC(C)(C)C[C@](C)(CNO)c1ccnnn1,333.1

C11H11NO2 (±3 kJ/mol):

isomer,relative enthalpy (kJ/mol)
CCc1cc2cccc(C(=O)O)c2[nH]1,0.0
CCc1ccc2cc(C(N)=O)oc2c1,66.4
CC(=O)c1cccc2cc(CO)[nH]c12,83.7
N#C[C@H](CCc1ccccc1)C(=O)O,88.6
C=Cc1cccc(C(=O)CC(N)=O)c1,102.2
OCc1coc(Cc2ccccc2)n1,163.2
C=C/C(O)=C/C(=O)Cc1ccncc1,187.8
C#CC[C@H](C(=O)O)c1ccc(N)cc1,213.5
C=C[C@H](N=C=O)c1ccc(OC)cc1,222.2
O=C(/C=C/[C@H]1CO1)Cc1ccncc1,315.8
O=[N+]([O-])CC#CCCc1ccccc1,535.6
C#C[C@H](Cc1ccc(OC)cc1)N=O,557.2

C12H20 (±0.9 kJ/mol):

isomer,relative enthalpy (kJ/mol)
C=CC[C@H]1C=CCC[C@@H]1C(C)C,0.0
C=CC[C@H]1C=CCC[C@H]1C(C)C,4.5

C5H10BrN (±1.4 kJ/mol):

isomer,relative enthalpy (kJ/mol)
N[C@H]1CCC[C@H]1Br,0.0
N[C@H]1CC[C@H](Br)C1,4.9
CC(C)CC(=N)Br,12.3
CN1CC[C@H](Br)C1,49.8
C=CC[C@H](N)CBr,64.2
CCC/N=C/CBr,64.5
CCC/C=N/CBr,67.0
NCC1(Br)CCC1,75.8
BrCNCC1CC1,104.6
CCN(C)/C=C/Br,106.1
C/C(Br)=C\N(C)C,112.4

C3H10N2O2 (±1.4 kJ/mol):

isomer,relative enthalpy (kJ/mol)
NC(N)(O)CCO,0.0
NC[C@](N)(O)CO,14.8

C6H7N3OS (±0.9 kJ/mol):

isomer,relative enthalpy (kJ/mol)
CSc1cc(/C=N/O)ncn1,0.0
CSc1cc(/C=N\O)ncn1,6.0

C11H16F2N2O2S2 (±1.2 kJ/mol):

isomer,relative enthalpy (kJ/mol)
C[C@]1(S(=O)(=O)c2cscn2)CCNCC[C@@H]1C(F)F,0.0
C[C@]1(S(=O)(=O)c2cscn2)CCNCC[C@H]1C(F)F,8.8

C7H11F3O (±2 kJ/mol):

isomer,relative enthalpy (kJ/mol)
CC(=O)CCCCC(F)(F)F,0.0
C[C@H]1CCC[C@@H](C(F)(F)F)O1,19.8
CC(C)C/C(O)=C/C(F)(F)F,45.9
CO[C@H]1CC[C@H](C(F)(F)F)C1,48.0
CC(C)(C)[C@H]1O[C@@H]1C(F)(F)F,112.8